# Geometry (computed, isolated molecules, Å, at the energy minimum)

28
C11H16O
C -0.971 0.684 -2.807
H -1.629 0.092 -3.435
H -0.016 -0.226 4.251
H -0.558 -2.416 4.467
C 0.651 -1.845 2.091
H 0.718 -0.204 0.800
C -0.934 -1.164 -1.197
H 1.250 2.390 -2.323
C 0.751 -0.980 4.448
H 1.984 -0.352 2.815
C -1.108 2.423 -4.487
H 2.323 -1.980 3.407
H -0.928 -2.761 0.153
H -1.759 1.792 -5.075
O 0.174 -2.142 5.023
H 0.111 0.739 -1.007
C -0.546 0.156 -1.640
C 1.522 -1.278 3.165
C -0.620 2.005 -3.307
C -0.555 -1.763 -0.047
C 0.285 2.874 -2.484
C 0.315 -1.197 0.965
H 0.457 3.826 -2.979
H 1.429 -0.583 5.201
H -0.149 3.069 -1.502
H 0.260 -2.847 2.248
H -1.593 -1.711 -1.861
H -0.863 3.399 -4.882

Structure: C=C(C)/C=C/C=C\C=C\CCO

28
C11H12F3NO
H 3.052 -0.932 3.361
F 0.612 2.869 -0.891
H -2.062 0.031 0.655
C -0.327 -0.944 1.450
C -0.813 0.560 -1.905
F -0.522 3.438 -2.633
C -1.409 -1.425 -0.767
H 1.276 0.733 -2.294
H -2.344 -1.380 -1.321
O -0.420 -0.639 -1.447
C 0.358 1.240 -2.578
C 0.411 0.231 1.582
H 2.182 1.158 2.358
F 1.613 3.201 -2.769
H -2.326 -1.642 1.131
C -1.611 -0.959 0.668
H -0.393 -3.034 1.932
H 0.033 1.147 1.147
H 1.754 -3.029 3.145
H -2.113 1.890 -2.202
C 1.383 -2.114 2.704
C 0.511 2.692 -2.211
C 1.623 0.237 2.264
H 0.252 1.182 -3.660
H -1.005 -2.435 -0.790
N -2.002 0.977 -1.778
C 0.173 -2.115 2.020
C 2.113 -0.936 2.827

Structure: N=C(CC(F)(F)F)OCCc1ccccc1

21
C8H6F3NO3
H 0.120 1.626 -2.655
O -1.016 3.569 -1.515
H 1.001 -3.011 -0.047
H -1.977 3.998 0.482
C -1.094 2.777 -0.609
N 0.848 -2.529 -0.915
C 0.529 -0.341 -1.906
H -1.164 0.855 1.353
C -0.174 -0.742 0.345
C -0.687 0.535 0.440
F 1.829 -1.622 2.007
F 0.467 -0.322 3.034
H 0.993 -0.687 -2.820
C -0.576 1.396 -0.649
H 1.542 -2.719 -1.615
O -0.317 -1.642 1.413
C 0.040 0.947 -1.818
C 0.430 -1.223 -0.821
O -1.679 3.085 0.569
C 0.564 -1.499 2.424
F 0.322 -2.452 3.304

Structure: Nc1ccc(C(=O)O)cc1OC(F)(F)F

51
C16H30N2O2Si
H 1.597 -2.571 -3.400
O 1.378 1.859 1.757
Si 1.211 3.182 -0.461
H 3.431 3.371 -1.532
H 0.455 5.217 0.721
H 2.369 -2.805 0.120
C 1.416 4.822 0.392
H -4.688 -1.460 0.482
H -4.368 -2.430 1.911
H 0.012 -1.829 -3.167
H 1.490 -0.875 -2.916
H 1.519 -0.292 0.506
C -0.212 -2.328 0.743
H -0.784 -1.445 -1.134
H 2.958 -1.531 -0.970
H 2.061 4.722 1.265
C -1.114 0.416 1.516
C -1.663 -2.083 1.200
H 0.459 -1.972 1.530
H 1.151 0.243 -1.122
H -2.315 -2.719 0.600
H -1.632 1.290 1.910
C 0.044 3.308 -1.910
H 2.818 1.727 -1.697
C 0.067 -4.980 0.631
H -0.046 2.359 -2.441
H -0.948 1.172 -0.463
O -3.509 0.237 2.898
H 0.415 4.046 -2.624
H -0.952 3.621 -1.596
H -5.481 -1.059 2.033
C -2.151 -0.627 1.118
C -3.421 -0.516 1.954
C 2.888 2.576 -1.017
H 3.481 2.271 -0.154
C -0.027 -3.777 0.643
N 0.434 2.111 0.686
H 0.935 2.228 2.526
H -2.464 -0.433 0.085
H 0.169 -6.035 0.595
C 2.383 -2.466 -0.914
C -0.259 0.875 0.337
C 0.708 -0.175 -0.215
C 0.140 -1.560 -0.557
H 1.875 5.553 -0.276
C 1.032 -1.869 -2.787
C -4.569 -1.416 1.564
H -1.744 -2.435 2.231
H -0.482 0.038 2.322
H 2.906 -3.219 -1.503
N 1.028 -2.339 -1.418

Structure: C#C[C@@H]1C[C@@H](C(C)=O)C[C@@H](N(O)[Si](C)(C)C)C[C@H]1N(C)C

51
C16H30N2O2Si
H -1.701 -1.156 -2.312
H 3.910 -0.532 -1.337
H -3.537 -0.499 -0.919
C 4.123 1.272 2.222
C -0.248 -1.661 -0.814
H -3.080 -2.206 2.890
H -0.972 -4.244 -0.371
C 0.603 -0.437 -1.160
Si 3.339 0.985 0.559
H 4.042 0.382 2.847
H 5.183 1.505 2.115
H 0.828 1.633 -0.694
H 0.181 -5.045 -1.481
C 0.031 -4.217 -0.796
C -0.748 0.942 0.564
H 5.313 -0.204 -0.323
H 4.401 2.900 -0.558
H -4.070 2.745 1.483
N -2.923 1.922 -0.039
C -2.931 -1.735 1.950
H -4.465 3.040 -0.866
H 0.284 -0.064 -2.135
O 1.581 -0.640 1.545
H -0.844 0.217 1.373
H -0.721 1.933 1.016
H -2.818 1.627 2.032
C -2.564 -0.571 -0.426
C -1.706 -1.517 -1.281
H -1.641 1.089 -1.379
H 1.237 -0.406 2.411
C -1.966 0.865 -0.358
C 3.375 2.535 -0.477
C -3.913 2.125 -1.077
C 0.591 0.718 -0.142
H 1.636 -0.754 -1.296
H 2.773 3.329 -0.033
H -2.196 -2.493 -1.286
O 0.911 -2.851 -2.536
N 1.648 0.636 0.857
H -4.304 0.998 1.306
H 3.643 2.101 2.743
C 0.298 -2.906 -1.491
H 3.012 2.355 -1.490
H 0.733 -4.305 0.035
H 4.082 -1.343 0.221
H -0.238 -1.842 0.262
C -2.784 -1.179 0.889
H -4.647 1.309 -1.156
H -3.419 2.239 -2.041
C 4.240 -0.401 -0.306
C -3.563 1.807 1.260

Structure: C#C[C@@H]1C[C@@H](C(C)=O)C[C@H](N(O)[Si](C)(C)C)C[C@@H]1N(C)C